**Calculated geometry (gas phase, Å, at the energy minimum)**

19
C6H10FNO
C 0.85 -2.41 -0.94
F 1.05 -3.73 -0.57
H -0.14 2.06 -0.69
H 1.37 1.75 2.55
N -0.02 -1.80 0.02
H 0.33 1.73 -2.37
H -1.72 -0.62 1.38
H 1.53 0.47 1.23
C -0.27 1.39 -1.53
C -0.44 1.04 1.74
H 1.82 -1.93 -0.96
O 0.19 0.08 -1.24
C -0.33 -0.59 -0.17
H -1.32 1.37 -1.84
H -1.96 0.72 0.28
C 0.89 1.09 1.84
H -1.04 1.66 2.38
C -1.20 0.14 0.81
H 0.41 -2.41 -1.94

Structure: C=CC/C(=N/CF)OC

25
C8H13NO3
H -0.88 -1.45 -0.14
H 2.75 -1.24 -2.36
O -1.06 2.51 -0.15
H 0.06 1.37 -1.45
H 2.05 -2.24 -1.07
N 0.49 0.92 0.57
H -3.39 3.50 -0.22
C -2.16 1.75 -0.32
H 2.53 -1.47 1.26
H 3.52 -1.27 -0.76
H 0.86 -3.21 1.67
C -3.38 2.48 0.16
C 1.49 -1.14 1.29
H 1.34 -0.69 2.27
C 1.23 -0.06 0.28
H -3.35 2.53 1.25
H 0.91 2.64 -0.52
C 0.58 -2.32 1.13
O 1.76 -0.18 -0.97
O -2.15 0.64 -0.79
C 0.17 1.85 -0.48
C 2.57 -1.31 -1.29
C -0.54 -2.33 0.40
H -1.15 -3.21 0.35
H -4.27 1.94 -0.15

Structure: C=CC/C(=N/COC(C)=O)OC

26
C7H14BNO3
C 1.59 0.25 1.18
C 1.91 -0.20 -2.44
H -0.73 2.77 -0.23
C -0.40 -1.20 1.73
H 2.75 -0.73 -2.88
N 0.27 1.05 -0.81
O -2.31 0.42 -1.58
H -0.91 -0.58 2.46
H -1.43 0.30 -1.97
H -2.21 -1.97 0.96
H 1.87 0.83 -2.81
C -0.76 1.70 -0.01
H 1.16 1.05 1.78
H 2.67 0.30 1.27
H -0.66 -2.58 0.16
H 1.50 -1.90 1.05
H 0.97 -0.69 -2.68
O -3.27 1.45 0.30
H -4.07 1.09 -0.09
C 1.24 0.44 -0.27
H 1.50 -1.27 2.69
C -1.13 -1.96 0.91
H -0.63 1.60 1.07
O 2.15 -0.22 -1.03
B -2.18 1.15 -0.45
C 1.09 -1.11 1.69

Structure: C=CCC/C(=N\CB(O)O)OC

29
C10H17NO
H 1.77 -1.32 -0.71
H 1.68 0.17 -1.58
C 1.33 -0.86 -1.60
H -2.70 -1.97 -0.86
C 1.85 1.53 2.42
O -2.03 -0.17 -0.04
H -1.17 1.83 1.37
H 2.23 1.01 1.55
C -0.18 -0.90 -1.49
C -2.90 -0.89 -0.91
H -0.68 3.19 3.47
H -1.11 0.34 2.27
H 0.74 2.75 4.45
C -0.49 1.04 1.70
H -0.63 -0.43 -2.37
H 1.66 -2.60 -4.63
H -3.90 -0.70 -0.54
H -0.53 -1.93 -1.48
N 0.10 0.38 0.55
H 0.09 -2.18 -3.76
H -2.82 -0.55 -1.94
C 1.17 -2.13 -3.78
C 0.54 1.64 2.62
C -0.68 -0.20 -0.26
C -0.05 2.36 3.80
H 2.96 -1.54 -2.91
C 1.88 -1.54 -2.82
H 2.55 1.97 3.11
H -0.68 1.69 4.39

Structure: C=CCC/C(=N/CC(=C)C)OC